Relaxed molecules, calculated positions (Å). Atoms in no particular order

atom x y z
C1 -0.817 0.260 -1.594
H2 -0.752 -0.487 -2.382
H3 1.296 -1.758 -0.184
C4 -0.448 -0.304 -0.251
C5 -0.307 0.657 0.947
H6 0.007 1.645 0.607
Cl7 -2.505 0.857 -1.591
H8 -1.153 0.764 1.619
H9 -0.189 1.110 -1.851
C10 0.905 -0.183 1.411
H11 -1.114 -1.129 0.001
H12 0.597 -0.972 2.095
H13 1.758 0.342 1.833
C14 1.028 -0.715 -0.034
H15 1.695 -0.086 -0.626

Bonds of each atom but hydrogen, with their lengths:
C1: H2 1.088, C4 1.503, Cl7 1.790, H9 1.088
C4: C1 1.503, C5 1.542, H11 1.090, C14 1.547
C5: C4 1.542, H6 1.091, H8 1.086, C10 1.546
Cl7: C1 1.790
C10: C5 1.546, H12 1.089, H13 1.087, C14 1.545
C14: H3 1.087, C4 1.547, C10 1.545, H15 1.091

SMILES: ClCC1CCC1

Atoms in the order of the SMILES: Cl7, C1, C4, C5, C10, C14

atom x y z
O1 -0.090 2.529 -1.278
H2 2.236 0.906 0.561
O3 -1.703 0.943 0.570
C4 -0.924 0.229 1.165
H5 -0.786 2.078 -0.783
H6 -2.450 -1.087 1.836
H7 1.739 2.052 -1.972
H8 1.670 -0.329 -1.515
C9 0.880 0.283 -1.076
H10 -0.052 -0.279 -1.132
N11 0.421 0.540 1.339
C12 -0.780 -2.206 1.203
C13 0.759 1.582 -1.880
H14 0.134 -3.967 0.109
C15 -1.364 -1.043 1.869
H16 -1.034 -1.007 2.906
C17 -0.290 -3.135 0.615
C18 1.220 0.584 0.349
H19 0.418 1.327 -2.887

Bonds of each atom but hydrogen, with their lengths:
O1: H5 0.966, C13 1.407
O3: C4 1.213
C4: O3 1.213, N11 1.391, C15 1.519
C9: H8 1.091, H10 1.090, C13 1.532, C18 1.496
N11: C4 1.391, C18 1.273
C12: C15 1.462, C17 1.204
C13: O1 1.407, H7 1.091, C9 1.532, H19 1.093
C15: C4 1.519, H6 1.087, C12 1.462, H16 1.089
C17: C12 1.204, H14 1.062
C18: H2 1.087, C9 1.496, N11 1.273

Double bonds: O3=C4, N11=C18
Triple bond: C12#C17

SMILES: C#CCC(=O)/N=C\CCO

Atoms in the order of the SMILES: C17, C12, C15, C4, O3, N11, C18, C9, C13, O1

atom x y z
H1 1.580 -1.325 -3.434
H2 0.676 -1.869 0.773
F3 -0.943 -0.376 3.191
H4 -1.338 -0.698 -0.028
C5 -0.915 1.795 -0.594
H6 1.185 -0.421 1.672
O7 -1.049 1.134 -1.595
C8 1.355 -0.240 -0.424
H9 2.812 -0.331 -2.605
H10 -1.840 1.565 1.267
C11 -0.909 1.230 0.802
C12 -0.799 -0.292 0.830
F13 -2.785 -0.524 2.080
O14 1.916 0.827 -0.465
C15 0.655 -0.783 0.793
H16 -0.097 1.700 1.358
H17 -0.816 2.891 -0.656
F18 -1.409 -2.180 2.108
H19 1.214 0.359 -2.965
C20 -1.485 -0.846 2.057
C21 1.752 -0.546 -2.700
O22 1.239 -1.067 -1.465

Bonds of each atom but hydrogen, with their lengths:
F3: C20 1.342
C5: O7 1.207, C11 1.506, H17 1.102
O7: C5 1.207
C8: O14 1.206, C15 1.505, O22 1.335
C11: C5 1.506, H10 1.093, C12 1.526, H16 1.091
C12: H4 1.092, C11 1.526, C15 1.535, C20 1.511
F13: C20 1.339
O14: C8 1.206
C15: H2 1.086, H6 1.088, C8 1.505, C12 1.535
F18: C20 1.337
C20: F3 1.342, C12 1.511, F13 1.339, F18 1.337
C21: H1 1.084, H9 1.086, H19 1.086, O22 1.435
O22: C8 1.335, C21 1.435

Double bonds: C5=O7, C8=O14

SMILES: COC(=O)C[C@H](CC=O)C(F)(F)F

Atoms in the order of the SMILES: C21, O22, C8, O14, C15, C12, C11, C5, O7, C20, F13, F3, F18

atom x y z
C1 -1.813 1.388 0.296
H2 -0.940 -0.561 -1.248
H3 -2.002 2.131 1.065
C4 0.022 1.952 -1.469
C5 1.456 -1.849 0.472
F6 -0.807 1.661 -2.481
C7 -0.362 1.250 -0.203
F8 1.255 1.618 -1.865
C9 0.539 -1.147 0.123
H10 0.362 1.516 0.564
H11 3.504 -2.145 0.866
H12 2.669 -3.551 0.206
C13 2.568 -2.702 0.879
C14 -0.564 -0.286 -0.262
H15 2.414 -3.083 1.887
H16 -1.415 -0.207 1.746
C17 -1.753 -0.095 0.718
H18 -2.631 -0.712 0.552
F19 -0.002 3.283 -1.315
H20 -2.498 1.542 -0.535

Bonds of each atom but hydrogen, with their lengths:
C1: H3 1.086, C7 1.541, C17 1.543, H20 1.088
C4: F6 1.340, C7 1.498, F8 1.337, F19 1.340
C5: C9 1.206, C13 1.459
F6: C4 1.340
C7: C1 1.541, C4 1.498, H10 1.088, C14 1.550
F8: C4 1.337
C9: C5 1.206, C14 1.451
C13: C5 1.459, H11 1.089, H12 1.088, H15 1.089
C14: H2 1.091, C7 1.550, C9 1.451, C17 1.553
C17: C1 1.543, C14 1.553, H16 1.088, H18 1.086
F19: C4 1.340

Triple bond: C5#C9

SMILES: CC#C[C@H]1CC[C@@H]1C(F)(F)F

Atoms in the order of the SMILES: C13, C5, C9, C14, C17, C1, C7, C4, F19, F6, F8